Conformers (calculated, isolated molecules, atoms numbered as in the SMILES, hydrogens last, ±0.1 kcal/mol)

COC(=O)CC(=O)Oc1ccccc1

| conformer | shape | energy above the lowest (kcal/mol) |
| --- | --- | --- |
| 1 | C1-O2-C3-O4 -1°; O2-C3-C5-C6 174°; C3-C5-C6-O7 101°; C5-C6-O8-C9 171°; C6-O8-C9-C10 -70° | 0.00 |
| 2 | C1-O2-C3-O4 0°; O2-C3-C5-C6 -170°; C3-C5-C6-O7 -103°; C5-C6-O8-C9 -170°; C6-O8-C9-C10 62° | 0.04 |
| 3 | C1-O2-C3-O4 -1°; O2-C3-C5-C6 -46°; C3-C5-C6-O7 128°; C5-C6-O8-C9 178°; C6-O8-C9-C10 125° | 0.43 |
| 4 | C1-O2-C3-O4 -4°; O2-C3-C5-C6 -79°; C3-C5-C6-O7 -5°; C5-C6-O8-C9 179°; C6-O8-C9-C10 -65° | 0.53 |
| 5 | C1-O2-C3-O4 3°; O2-C3-C5-C6 103°; C3-C5-C6-O7 151°; C5-C6-O8-C9 -179°; C6-O8-C9-C10 -62° | 0.90 |

C=C[C@H]1CC[C@H](COC)C1

| conformer | shape | energy above the lowest (kcal/mol) |
| --- | --- | --- |
| 1 | C1-C2-C3-C4 121°; C5-C6-C7-O8 60°; C6-C7-O8-C9 -179° | 0.00 |
| 2 | C1-C2-C3-C4 2°; C5-C6-C7-O8 -63°; C6-C7-O8-C9 -180° | 0.43 |
| 3 | C1-C2-C3-C4 -123°; C5-C6-C7-O8 -63°; C6-C7-O8-C9 -180° | 0.50 |
| 4 | C1-C2-C3-C4 -125°; C5-C6-C7-O8 -62°; C6-C7-O8-C9 180° | 0.52 |
| 5 | C1-C2-C3-C4 -126°; C5-C6-C7-O8 60°; C6-C7-O8-C9 -180° | 0.80 |

C=C[C@H]1CC[C@@H](COC)C1

| conformer | shape | energy above the lowest (kcal/mol) |
| --- | --- | --- |
| 1 | C1-C2-C3-C4 121°; C5-C6-C7-O8 56°; C6-C7-O8-C9 -179° | 0.00 |
| 2 | C1-C2-C3-C4 124°; C5-C6-C7-O8 -68°; C6-C7-O8-C9 178° | 0.10 |
| 3 | C1-C2-C3-C4 121°; C5-C6-C7-O8 180°; C6-C7-O8-C9 180° | 0.24 |
| 4 | C1-C2-C3-C4 2°; C5-C6-C7-O8 57°; C6-C7-O8-C9 -178° | 0.92 |
| 5 | C1-C2-C3-C4 -124°; C5-C6-C7-O8 -178°; C6-C7-O8-C9 -180° | 0.98 |

C=Cc1c(S(N)(=O)=O)ccc(OC(F)(F)F)c1NN

| conformer | shape | energy above the lowest (kcal/mol) |
| --- | --- | --- |
| 1 | C1-C2-C3-C4 110°; C3-C4-S5-N6 -70°; C4-S5-N6-H23 106°; C10-C11-O12-C13 -78°; C11-O12-C13-F14 -54° | 0.00 |
| 2 | C1-C2-C3-C4 118°; C3-C4-S5-N6 -67°; C4-S5-N6-H23 -123°; C10-C11-O12-C13 75°; C11-O12-C13-F14 -71° | 0.39 |
| 3 | C1-C2-C3-C4 -109°; C3-C4-S5-N6 71°; C4-S5-N6-H23 -107°; C10-C11-O12-C13 1°; C11-O12-C13-F14 180° | 0.41 |
| 4 | C1-C2-C3-C4 -138°; C3-C4-S5-N6 180°; C4-S5-N6-H23 115°; C10-C11-O12-C13 -81°; C11-O12-C13-F14 -176° | 1.30 |
| 5 | C1-C2-C3-C4 123°; C3-C4-S5-N6 -66°; C4-S5-N6-H23 115°; C10-C11-O12-C13 59°; C11-O12-C13-F14 -81° | 1.67 |

N#Cc1ccc2c(O)c[nH]c2c1

| conformer | shape | energy above the lowest (kcal/mol) |
| --- | --- | --- |
| 1 | C6-C7-O8-H15 180° | 0.00 |
| 2 | C6-C7-O8-H15 0° | 0.07 |

COc1ccc(/C=C/CC2CC2)cc1

| conformer | shape | energy above the lowest (kcal/mol) |
| --- | --- | --- |
| 1 | C1-O2-C3-C4 179°; C5-C6-C7-C8 -6°; C7-C8-C9-C10 -120°; C8-C9-C10-C11 -153° | 0.00 |
| 2 | C1-O2-C3-C4 179°; C5-C6-C7-C8 -169°; C7-C8-C9-C10 -121°; C8-C9-C10-C11 -154° | 0.21 |
| 3 | C1-O2-C3-C4 2°; C5-C6-C7-C8 -16°; C7-C8-C9-C10 -123°; C8-C9-C10-C11 -151° | 0.24 |
| 4 | C1-O2-C3-C4 179°; C5-C6-C7-C8 -14°; C7-C8-C9-C10 -5°; C8-C9-C10-C11 82° | 0.28 |
| 5 | C1-O2-C3-C4 1°; C5-C6-C7-C8 -165°; C7-C8-C9-C10 121°; C8-C9-C10-C11 -153° | 0.40 |